# Isomers, computed (gas phase, 298.15 K)

## C11H12ClF3O (±3 kJ/mol)

| isomer | relative enthalpy (kJ/mol) |
| --- | --- |
| Cc1ccc(CC[C@@H](Cl)OC(F)(F)F)cc1 | 0.0 |
| OCC[C@@H](Cl)Cc1ccc(C(F)(F)F)cc1 | 11.3 |
| OC[C@@H](CCCl)c1ccc(C(F)(F)F)cc1 | 18.0 |
| OCCC[C@@H](Cl)c1ccc(C(F)(F)F)cc1 | 19.3 |
| CCc1cc(Cl)c(C(F)(F)F)c(CCO)c1 | 41.8 |
| COCC[C@@H](Cl)c1ccc(C(F)(F)F)cc1 | 55.5 |

## C9H10ClN5O4S (±4 kJ/mol)

| isomer | relative enthalpy (kJ/mol) |
| --- | --- |
| NCCOc1nnc(S(=O)(=O)Nc2ncco2)cc1Cl | 0.0 |
| CN(c1nnc(Cl)o1)[C@@H](/C=N/O)/N=C/[C@@H]1S[C@@H]1C(=O)O | 102.3 |

## C6H7BrO3 (±0.8 kJ/mol)

| isomer | relative enthalpy (kJ/mol) |
| --- | --- |
| CC(=O)[C@@H]1C(=O)OC[C@H]1Br | 0.0 |
| CC(=O)[C@@H]1C(=O)OC[C@@H]1Br | 12.4 |

## C9H13NO3 (±1 kJ/mol)

| isomer | relative enthalpy (kJ/mol) |
| --- | --- |
| NC(=O)[C@@H](O)/C=C\C(=O)C1CCC1 | 0.0 |
| NC(=O)[C@@H](O)/C=C/C(=O)C1CCC1 | 13.5 |

## C12H16F3N3O3S (±1.3 kJ/mol)

| isomer | relative enthalpy (kJ/mol) |
| --- | --- |
| C=C[C@@]1(CO)N[C@@H](NC)S[C@H](C#N)[C@@]1(C(=O)OC)C(F)(F)F | 0.0 |
| C=C[C@@]1(CO)N[C@H](NC)S[C@H](C#N)[C@@]1(C(=O)OC)C(F)(F)F | 0.8 |
| C=C[C@@]1(CO)N[C@@H](NC)S[C@H](C#N)[C@]1(C(=O)OC)C(F)(F)F | 4.1 |
| C=C[C@@]1(CO)N[C@@H](NC)S[C@@H](C#N)[C@]1(C(=O)OC)C(F)(F)F | 8.0 |

## C18H24N2O (±4 kJ/mol)

| isomer | relative enthalpy (kJ/mol) |
| --- | --- |
| O=C(Nc1cccnc1)[C@@H]1CCC[C@@]23CCCC[C@@H]2C[C@@H]13 | 0.0 |
| CCc1cc(C#C[C@@H]2CCC[C@@H]3CCCC[C@H]32)nc(O)n1 | 40.1 |
| O=C(N1CCCCCCC1)N1CCc2c1ccc1c2CC1 | 76.4 |
| c1ccc(/N=N/[C@@H]2[C@@H]3CCCC[C@H]3C[C@H]3OCC[C@H]23)cc1 | 99.3 |
| N#Cc1cc(CCC[C@@H]2CC[C@@H]3[C@@H]4OCCC[C@H]4[C@H]23)c[nH]1 | 149.2 |
| C#C[C@@H]1C[N@@]1[C@@H](COC)[C@H]1CCCCCc2cnccc21 | 350.9 |

## C3H11BSi (±1 kJ/mol)

| isomer | relative enthalpy (kJ/mol) |
| --- | --- |
| CCBC[SiH3] | 0.0 |
| CCCB[SiH3] | 79.6 |

## C16H25F3N2O3 (±1.4 kJ/mol)

| isomer | relative enthalpy (kJ/mol) |
| --- | --- |
| FC(F)(F)[C@@]12CCC[C@H](O[C@@H]3OCN[C@@H]4NCCC[C@@H]43)[C@@H]1CCO2 | 0.0 |
| FC(F)(F)[C@@]12CCC[C@H](O[C@@H]3OCN[C@@H]4NCCC[C@H]43)[C@@H]1CCO2 | 25.8 |
| FC(F)(F)[C@@]12CCC[C@H](O[C@@H]3OCN[C@@H]4NCCC[C@H]43)[C@H]1CCO2 | 27.5 |
| FC(F)(F)[C@@]12CCC[C@@H](O[C@H]3OCN[C@H]4NCCC[C@H]43)[C@H]1CCO2 | 54.8 |